**Bond dissociation enthalpies, computed (isolated molecules, 298.15 K, some bonds left out, ±0.02 eV)**

c1ccc(CNCc2ccccc2)cc1:

bond	radicals formed	bond dissociation enthalpy (eV)
C-H	[c]1ccc(CNCc2ccccc2)cc1 + [H]	4.892
C-H	[c]1cccc(CNCc2ccccc2)c1 + [H]	4.875
C-H	[c]1ccccc1CNCc1ccccc1 + [H]	4.865
N-H	c1ccc(C[N]Cc2ccccc2)cc1 + [H]	4.193
C-C	[c]1ccccc1 + [CH2]NCc1ccccc1	4.153
C-H	[CH](NCc1ccccc1)c1ccccc1 + [H]	3.532
C-N	[CH2]c1ccccc1 + [NH]Cc1ccccc1	3.106

C#CCCNOC(C)=O:

bond	radicals formed	bond dissociation enthalpy (eV)
C-H	[C]#CCCNOC(C)=O + [H]	5.783
C-C	[C]#C + [CH2]CNOC(C)=O	5.445
C-H	C#CCCNOC([CH2])=O + [H]	4.278
C-H	C#CC[CH]NOC(C)=O + [H]	4.172
C-C	C#CCCNO[C]=O + [CH3]	4.091
C-H	C#C[CH]CNOC(C)=O + [H]	3.895
N-H	C#CCC[N]OC(C)=O + [H]	3.817
C-N	C#CC[CH2] + CC(=O)O[NH]	3.302
C-C	C#C[CH2] + [CH2]NOC(C)=O	3.253
C-O	C#CCCN[O] + C[C]=O	2.987
N-O	C#CCC[NH] + CC([O])=O	2.453

C=C(C)CNOC(C)=O:

bond	radicals formed	bond dissociation enthalpy (eV)
C-H	[CH]=C(C)CNOC(C)=O + [H]	4.863
C-C	C=[C]CNOC(C)=O + [CH3]	4.363
C-H	[CH2]C(=O)ONCC(=C)C + [H]	4.282
C-C	C=[C]C + [CH2]NOC(C)=O	4.130
C-C	C=C(C)CNO[C]=O + [CH3]	4.094
C-H	[CH2]C(=C)CNOC(C)=O + [H]	3.898
N-H	C=C(C)C[N]OC(C)=O + [H]	3.878
C-H	C=C(C)[CH]NOC(C)=O + [H]	3.706
C-O	C=C(C)CN[O] + C[C]=O	3.014
C-N	[CH2]C(=C)C + CC(=O)O[NH]	2.716
N-O	C=C(C)C[NH] + CC([O])=O	2.503

C=CCCNOC(C)=O:

bond	radicals formed	bond dissociation enthalpy (eV)
C-H	[CH]=CCCNOC(C)=O + [H]	4.830
C-H	C=[C]CCNOC(C)=O + [H]	4.697
C-C	[CH]=C + [CH2]CNOC(C)=O	4.385
C-H	[CH2]C(=O)ONCCC=C + [H]	4.290
C-H	C=CC[CH]NOC(C)=O + [H]	4.135
C-C	C=CCCNO[C]=O + [CH3]	4.056
N-H	C=CCC[N]OC(C)=O + [H]	3.808
C-H	C=C[CH]CNOC(C)=O + [H]	3.710
C-N	[CH2]CC=C + CC(=O)O[NH]	3.289
C-C	[CH2]C=C + [CH2]NOC(C)=O	3.102
C-O	C=CCCN[O] + C[C]=O	2.999
N-O	C=CCC[NH] + CC([O])=O	2.474

C=CCNOC(C)=O:

bond	radicals formed	bond dissociation enthalpy (eV)
C-H	[CH]=CCNOC(C)=O + [H]	4.837
C-H	C=[C]CNOC(C)=O + [H]	4.713
C-H	[CH2]C(=O)ONCC=C + [H]	4.280
C-C	[CH]=C + [CH2]NOC(C)=O	4.196
C-C	C=CCNO[C]=O + [CH3]	4.108
N-H	C=CC[N]OC(C)=O + [H]	3.876
C-H	C=C[CH]NOC(C)=O + [H]	3.605
C-O	C=CCN[O] + C[C]=O	3.025
C-N	[CH2]C=C + CC(=O)O[NH]	2.633
N-O	C=CC[NH] + CC([O])=O	2.493

CC#CCNOC(C)=O:

bond	radicals formed	bond dissociation enthalpy (eV)
C-C	[CH3] + [C]#CCNOC(C)=O	5.458
C-C	[C]#CC + [CH2]NOC(C)=O	5.177
C-H	[CH2]C(=O)ONCC#CC + [H]	4.279
C-C	CC#CCNO[C]=O + [CH3]	4.100
C-H	[CH2]C#CCNOC(C)=O + [H]	3.957
N-H	CC#CC[N]OC(C)=O + [H]	3.879
C-O	CC#CCN[O] + C[C]=O	3.020
C-N	[CH2]C#CC + CC(=O)O[NH]	2.719
N-O	CC#CC[NH] + CC([O])=O	2.501

CC(=O)CCNOC(C)=O:

bond	radicals formed	bond dissociation enthalpy (eV)
C-H	[CH2]C(=O)ONCCC(C)=O + [H]	4.293
C-H	[CH2]C(=O)CCNOC(C)=O + [H]	4.205
C-H	CC(=O)C[CH]NOC(C)=O + [H]	4.136
C-C	CC(=O)CCNO[C]=O + [CH3]	4.065
C-H	CC(=O)[CH]CNOC(C)=O + [H]	4.004
N-H	CC(=O)CC[N]OC(C)=O + [H]	3.836
C-C	[CH3] + CC(=O)ONCC[C]=O	3.677
C-C	C[C]=O + [CH2]CNOC(C)=O	3.667
C-C	[CH2]C(C)=O + [CH2]NOC(C)=O	3.508
C-N	[CH2]CC(C)=O + CC(=O)O[NH]	3.281
C-O	CC(=O)CCN[O] + C[C]=O	2.933
N-O	CC(=O)CC[NH] + CC([O])=O	2.471

CC(=O)OCNOC(C)=O:

bond	radicals formed	bond dissociation enthalpy (eV)
C-H	CC(=O)O[CH]NOC(C)=O + [H]	4.441
C-O	C[C]=O + CC(=O)ONC[O]	4.392
C-H	[CH2]C(=O)ONCOC(C)=O + [H]	4.379
C-H	[CH2]C(=O)OCNOC(C)=O + [H]	4.292
C-C	[CH3] + CC(=O)ONCO[C]=O	4.150
C-C	CC(=O)OCNO[C]=O + [CH3]	4.110
N-H	CC(=O)OC[N]OC(C)=O + [H]	4.075
C-O	CC([O])=O + [CH2]NOC(C)=O	3.880
C-N	[CH2]OC(C)=O + CC(=O)O[NH]	3.440
C-O	CC(=O)OCN[O] + C[C]=O	3.120
N-O	CC(=O)OC[NH] + CC([O])=O	2.589